Proton affinities, calculated (isolated molecules, 298.15 K, ±0.4 kcal/mol):

**NCCCN=O**

{"ion_formed": "[NH3+]CCCN=O", "atom": "N", "proton_affinity_kcal_per_mol": 219.8}

**OB(O)C1CCCO1**

{"ion_formed": "OB(O)C1CCC[OH+]1", "atom": "O", "proton_affinity_kcal_per_mol": 204.9}

**N=CC=CCF**

{"ion_formed": "[NH2+]=CC=CCF", "atom": "N", "proton_affinity_kcal_per_mol": 221.6}